Calculated geometry and vibrations (isolated molecules, Å, at the energy minimum):

CN(C)CNC(=O)Cc1ccncc1, C10H15N3O:

Frequencies (harmonic, cm-1): 12, 30, 50, 67, 86, 106, 217, 250, 259, 268, 286, 322, 358, 384, 402, 447, 470, 495, 577, 602, 646, 677, 678, 763, 815, 848, 866, 882, 889, 942, 982, 1006, 1008, 1045, 1064, 1073, 1080, 1092, 1104, 1123, 1185, 1190, 1235, 1236, 1245, 1261, 1280, 1324, 1327, 1369, 1382, 1406, 1444, 1446, 1466, 1472, 1485, 1488, 1499, 1512, 1527, 1532, 1554, 1609, 1648, 1746, 2946, 2961, 3064, 3071, 3074, 3082, 3120, 3122, 3139, 3146, 3172, 3173, 3189, 3192, 3631
Zero-point energy: 154.7 kcal/mol
Entropy at 298.15 K (vibrations below 60 cm^-1 counted as 60): 493.0 J/(mol K)
Rotational constants (GHz): 1.056, 0.443, 0.373

29
C10H15N3O
C 1.2975 -1.1287 -0.6484
C -1.8001 -1.3815 2.8140
C 1.3949 -1.6462 0.7866
C 1.1317 1.8564 -2.1390
H -0.5444 1.4859 3.6450
C -0.8200 -1.9052 1.9771
H 1.3792 -2.7352 0.7219
O 2.2709 -1.1510 -1.3793
C 0.3281 -1.1604 1.7217
H -1.1436 -0.5118 -2.7087
C -1.2181 1.8972 -1.6808
C -0.1713 -0.1522 -2.3750
H -0.6628 -0.6753 -0.3601
H -2.6967 -1.9504 3.0239
H -1.2555 2.9634 -1.8971
H 1.3879 1.7375 -1.0765
H 0.6067 -0.5533 -3.0187
H 2.3836 -1.3591 1.1391
C 0.4237 0.0874 2.3349
N -0.1635 1.2856 -2.4672
H 1.9062 1.3716 -2.7281
H -2.1790 1.4601 -1.9509
N 0.0735 -0.6987 -1.0436
C -0.6073 0.5220 3.1571
H 1.2919 0.7137 2.1775
H 1.1201 2.9207 -2.3688
H -0.9512 -2.8851 1.5376
H -1.0694 1.7799 -0.5966
N -1.7131 -0.1873 3.4027

CNC(=O)CC(=O)N=[N+]=[N-], C4H6N4O2:

Frequencies (harmonic, cm-1): 22, 45, 80, 106, 128, 166, 209, 289, 320, 388, 506, 519, 564, 600, 669, 687, 800, 889, 933, 968, 1093, 1126, 1163, 1193, 1205, 1227, 1302, 1364, 1450, 1461, 1491, 1521, 1590, 1738, 1757, 2215, 3053, 3054, 3122, 3153, 3158, 3603
Zero-point energy: 72.8 kcal/mol
Entropy at 298.15 K (vibrations below 60 cm^-1 counted as 60): 426.8 J/(mol K)
Rotational constants (GHz): 3.667, 0.638, 0.561

16
C4H6N4O2
O 0.3473 1.3854 -1.1601
H -0.4001 0.1207 3.1719
C 0.0523 -0.9956 -0.8467
H -0.6553 1.0437 0.5376
C -0.3885 -0.9617 0.6141
O -0.4118 -1.9983 1.2552
H -0.8375 -1.2060 -1.4462
N 1.6782 -0.0736 -2.3611
H 0.7245 -1.8390 -0.9682
H -2.0143 -0.3838 2.6816
C -1.2185 0.3302 2.4846
N 2.1646 0.9560 -2.8899
N 2.6603 1.8127 -3.4157
H -1.5851 1.3374 2.6568
N -0.7854 0.2243 1.1076
C 0.6695 0.2477 -1.4216

CNC(=O)CC(C)=O, C5H9NO2:

Frequencies (harmonic, cm-1): 31, 54, 69, 143, 154, 200, 281, 335, 388, 460, 564, 579, 677, 720, 838, 868, 923, 985, 1051, 1114, 1159, 1188, 1204, 1215, 1301, 1356, 1401, 1442, 1456, 1472, 1485, 1494, 1520, 1594, 1740, 1768, 3038, 3045, 3047, 3116, 3121, 3122, 3157, 3168, 3575
Zero-point energy: 88.1 kcal/mol
Entropy at 298.15 K (vibrations below 60 cm^-1 counted as 60): 403.8 J/(mol K)
Rotational constants (GHz): 4.026, 1.244, 0.986

17
C5H9NO2
H -1.0487 -2.0171 2.8315
H 1.5155 2.1723 -2.2426
H 2.4572 2.5091 -0.7768
H -1.4252 -2.8166 1.2783
C -1.3376 -1.8624 1.7972
C -0.3356 -0.9819 1.1044
O -0.6175 0.7514 -2.1306
H -1.5273 -1.0532 -0.6842
C -0.4938 -0.8715 -0.3978
C -0.0558 0.4060 -1.1035
C 1.4661 2.2918 -1.1639
H 0.0908 -1.6925 -0.8250
O 0.5498 -0.4227 1.7198
N 0.9901 1.0622 -0.5684
H 1.2860 0.7800 0.3532
H -2.3170 -1.3841 1.7550
H 0.8032 3.1293 -0.9464

CNC(=O)CC(C)C, C6H13NO:

Frequencies (harmonic, cm-1): 30, 44, 74, 125, 177, 232, 255, 271, 316, 343, 400, 417, 434, 632, 743, 848, 896, 909, 936, 978, 987, 1077, 1133, 1155, 1165, 1198, 1204, 1238, 1279, 1331, 1378, 1394, 1408, 1423, 1460, 1475, 1487, 1494, 1502, 1512, 1516, 1520, 1560, 1742, 3023, 3024, 3026, 3053, 3058, 3081, 3095, 3103, 3111, 3114, 3120, 3152, 3681
Zero-point energy: 117.7 kcal/mol
Entropy at 298.15 K (vibrations below 60 cm^-1 counted as 60): 416.5 J/(mol K)
Rotational constants (GHz): 4.362, 1.021, 1.000

21
C6H13NO
H 1.3658 -1.7988 -0.0619
H -1.1761 -3.2298 1.0567
C 0.4255 -1.7404 -0.6152
H -1.2123 0.4467 1.5020
H 0.5176 0.1163 1.4257
C 0.9593 2.9580 -1.2983
O -1.1955 1.2765 -1.1164
C -0.9306 -2.2383 1.4362
H -0.0328 -2.3306 2.0512
H 0.9537 2.5111 -2.2905
H 0.1549 3.6895 -1.2546
H 0.2087 -2.7333 -1.0083
C -0.3213 1.1584 -0.2728
H -1.7471 -1.9110 2.0799
H 1.4891 1.8031 0.4141
H 1.9093 3.4574 -1.1327
N 0.7828 1.9433 -0.2819
C -0.7004 -1.2614 0.2919
H -1.6133 -1.1826 -0.3012
H 0.5670 -1.0684 -1.4615
C -0.4042 0.1342 0.8374

CNC(=O)CC(F)(F)F, C4H6F3NO:

Frequencies (harmonic, cm-1): 29, 58, 73, 129, 185, 255, 328, 345, 409, 444, 529, 541, 612, 674, 755, 856, 898, 949, 1080, 1127, 1160, 1185, 1203, 1271, 1296, 1332, 1386, 1459, 1471, 1493, 1520, 1581, 1758, 3054, 3090, 3129, 3162, 3163, 3669
Zero-point energy: 68.1 kcal/mol
Entropy at 298.15 K (vibrations below 60 cm^-1 counted as 60): 406.0 J/(mol K)
Rotational constants (GHz): 3.039, 1.017, 0.901

15
C4H6F3NO
H -2.5740 -1.1195 0.0046
H 1.1231 1.8323 0.9962
H 0.0066 -1.0218 -0.8914
N -0.7207 -0.3708 -0.6621
O -1.2641 1.4945 0.4867
H 1.5465 1.2780 -0.6300
H -2.1381 -1.4915 -1.6753
H -2.6563 0.1433 -1.2225
C -0.4195 0.7248 0.0686
F 1.9578 -1.1758 0.0241
F 1.2650 -0.6362 1.9923
C 1.8382 -0.1489 0.8909
F 3.0776 0.2271 1.2126
C -2.1035 -0.7335 -0.8988
C 1.0615 0.9981 0.3042